Electron affinities of radicals, computed (isolated molecules, 298.15 K, ±0.6 kcal/mol)

radical: anion, electron affinity (kcal/mol)
CC(C)(C)CC[C](CC1CC1)S(C)(=O)=O: CC(C)(C)CC[C-](CC1CC1)S(C)(=O)=O, 41.8
[CH2]S(=O)(=O)C(CCC(C)(C)C)CC1CC1: [CH2-]S(=O)(=O)C(CCC(C)(C)C)CC1CC1, 53.4
CC(C)CC[C](CC(N)=O)S(C)(=O)=O: CC(C)CC[C-](CC(N)=O)S(C)(=O)=O, 50.1
CC(C)CCC([CH]C(N)=O)S(C)(=O)=O: CC(C)CCC([CH-]C(N)=O)S(C)(=O)=O, 54.8
CC(C)CCC(CC([NH])=O)S(C)(=O)=O: CC(C)CCC(CC([NH-])=O)S(C)(=O)=O, 80.9
[CH2]S(=O)(=O)C(CCC(C)C)CC(N)=O: [CH2-]S(=O)(=O)C(CCC(C)C)CC(N)=O, 63.0